# Enthalpies of isomers (calculated, gas phase, 298.15 K)

## C8H12BrN5O3SSi (±0.013 eV)

isomer,ΔH relative to the lowest isomer listed (eV)
C[Si](C)(C/N=N/c1nnns1)[C@]1(C(=O)O)C[C@H](Br)O1,0.000
C[Si](C)(C/N=N/c1nnns1)[C@]1(C(=O)O)C[C@@H](Br)O1,0.023

## C7H10ClN5O (±0.03 eV)

isomer,ΔH relative to the lowest isomer listed (eV)
Nc1nc(CN/C=N\O)cc(Cl)c1N,0.810
Cl[C@H]1C[C@H](/N=N/c2cnon2)CCN1,3.357
CC(=O)Nc1ncnc(Cl)c1CNN,0.262
C[C@]1(Cl)c2nn[nH]c2[C@H](C(N)=O)[C@H]1N,0.000
CC(=O)NCN(C)c1ncnnc1Cl,0.673

## C3H6O2S (±0.007 eV)

isomer,ΔH relative to the lowest isomer listed (eV)
OC[C@H]1O[C@@H]1S,0.000
OC[C@H]1O[C@H]1S,0.056

## C7H10FNO2 (±0.009 eV)

isomer,ΔH relative to the lowest isomer listed (eV)
C=C(F)CO/C=C\NC(C)=O,0.000
C=C(F)CO/C=C/NC(C)=O,0.141

## C6H9ClO3 (±0.02 eV)

isomer,ΔH relative to the lowest isomer listed (eV)
CC(=O)O[C@H]1CO[C@H](Cl)C1,0.023
COC(=O)CCC(=O)CCl,0.010
COC(=O)[C@H]1CO[C@H](Cl)C1,0.199
COC(=O)[C@H]1C[C@H](Cl)CO1,0.443
CC(=O)O[C@H]1C[C@H](Cl)CO1,0.000
O=C(CO)CCC(=O)CCl,0.404

## C17H26N2O4S (±0.015 eV)

isomer,ΔH relative to the lowest isomer listed (eV)
COC(=O)c1ccccc1C[C@H]1CC[C@@H](N(C)C)N[C@@H]1S(C)(=O)=O,0.000
COC(=O)c1ccccc1C[C@H]1CC[C@H](N(C)C)N[C@@H]1S(C)(=O)=O,0.098
COC(=O)c1ccccc1C[C@H]1CC[C@H](N(C)C)N[C@H]1S(C)(=O)=O,0.158
COC(=O)c1ccccc1C[C@H]1CC[C@@H](N(C)C)N[C@H]1S(C)(=O)=O,0.131

## C14H21OP (±0.011 eV)

isomer,ΔH relative to the lowest isomer listed (eV)
CP(C)(=O)[C@H]1CCC[C@@H]1Cc1ccccc1,0.000
CP(C)(=O)[C@H]1CCC[C@H]1Cc1ccccc1,0.142

## C8H11NO3 (±0.01 eV)

isomer,ΔH relative to the lowest isomer listed (eV)
COCC(=O)/C=C\[C@H](O)CC#N,0.000
COCC(=O)/C=C/[C@H](O)CC#N,0.042